Calculated positions (pm) and forces (nN, ±0.014), distorted molecules. Atoms in the order of the SMILES, hydrogens last

OB(O)[C@@H]1CC[C@@H](S)C1

Energy above the relaxed shape: 77 zJ

atom x y z Fx Fy Fz
O1 -199.5 246.8 -94.6 0.973 -0.556 1.445
B2 -133.5 125.8 -110.6 -2.225 1.427 -2.995
O3 -154.1 69.9 -234.7 6.262 -5.546 6.648
C4 -41.9 56.2 -10.0 0.549 -0.017 2.266
C5 103.6 50.2 -54.2 -0.548 -3.449 0.277
C6 168.2 -49.0 43.2 -1.251 -2.919 -1.966
C7 52.2 -147.4 84.9 0.714 0.861 1.083
S8 25.1 -143.0 268.0 -0.291 -0.187 -0.635
C9 -73.8 -92.1 20.2 0.082 1.564 -0.655
H10 -182.1 283.0 -6.8 -0.291 -0.028 -0.620
H11 -205.7 114.8 -289.0 -5.690 5.162 -5.703
H12 -41.9 111.4 86.3 -0.172 -0.367 -0.429
H13 152.7 141.0 -52.7 1.487 3.258 0.021
H14 112.1 9.2 -153.6 -0.268 -0.073 -0.771
H15 248.2 -109.6 -2.8 -0.197 0.782 0.277
H16 204.3 -1.1 129.2 0.970 1.087 1.809
H17 69.3 -250.4 55.2 0.245 0.014 0.086
H18 149.6 -171.1 306.8 0.198 -0.034 -0.098
H19 -91.9 -139.4 -75.1 -0.108 -0.624 -0.416
H20 -162.7 -101.1 80.6 -0.439 -0.355 0.375

N/C=C/C=C/O

Energy above the relaxed shape: 27 zJ

atom x y z Fx Fy Fz
N1 76.8 268.0 11.2 0.095 -0.005 -0.213
C2 61.9 136.9 -34.6 1.519 -0.586 -3.693
C3 -2.7 38.7 30.0 0.053 -0.059 -0.183
C4 -24.4 -92.7 -27.1 -0.006 -0.056 -0.007
C5 -90.2 -190.6 36.2 0.004 0.016 -0.033
O6 -113.5 -315.9 -12.6 0.015 0.001 0.009
H7 61.5 278.8 110.2 -0.017 -0.030 0.031
H8 162.9 311.9 -16.9 -0.033 -0.027 0.017
H9 105.4 118.1 -143.9 -1.626 0.699 4.051
H10 -42.3 57.5 129.3 0.023 0.034 -0.017
H11 15.4 -111.5 -126.4 -0.007 0.019 0.011
H12 -132.5 -178.1 134.7 -0.010 -0.007 0.022
H13 -74.0 -322.7 -99.9 -0.011 -0.001 0.007

S[C@@H]1CC[C@@H]1c1ccccc1

Energy above the relaxed shape: 620 zJ

atom x y z Fx Fy Fz
S1 175.6 -156.5 -106.2 5.633 -4.111 2.501
C2 48.2 -83.1 -179.4 -3.921 -4.616 -5.529
C3 58.5 52.3 -239.9 4.064 0.340 -0.876
C4 -74.7 77.4 -203.4 -13.325 5.329 2.371
C5 -82.5 -42.3 -104.7 1.849 0.438 0.802
C6 -54.9 -18.8 42.2 3.110 7.513 -0.230
C7 0.9 102.7 82.1 0.500 1.969 0.825
C8 30.9 133.4 219.4 -1.432 -4.962 -0.031
C9 12.1 42.9 320.5 -4.387 -7.285 -7.692
C10 -48.6 -95.8 270.4 6.075 11.655 12.031
C11 -63.3 -106.6 148.8 -5.867 -7.929 -17.052
H12 204.6 -72.9 -9.9 0.223 1.184 1.141
H13 34.7 -170.9 -259.9 -0.965 3.290 1.962
H14 77.9 67.0 -341.3 1.005 -0.400 -2.636
H15 132.2 102.3 -185.9 1.886 2.030 1.546
H16 -129.6 174.7 -157.7 3.573 -2.338 -1.118
H17 -148.0 72.0 -292.5 1.802 -1.371 1.950
H18 -165.7 -105.6 -108.7 -1.835 -1.841 -0.918
H19 29.4 187.6 17.9 -0.846 -1.176 -0.353
H20 74.3 220.2 248.6 1.868 4.472 0.338
H21 31.5 45.0 419.4 1.220 1.354 4.757
H22 -66.7 -170.5 334.2 -0.858 -4.074 3.974
H23 -103.6 -201.0 99.9 0.630 0.526 2.237

CC(=O)CC[C@@H](O)[C@@H](O)c1ccccc1

Energy above the relaxed shape: 39 zJ

atom x y z Fx Fy Fz
C1 416.1 -37.8 112.7 0.039 -0.018 -0.068
C2 273.4 -82.7 128.2 0.229 0.137 0.037
O3 235.3 -187.9 80.5 -0.004 0.016 0.012
C4 183.0 8.9 207.1 -0.482 -1.374 0.181
C5 39.8 -48.6 226.3 -0.043 9.537 -0.225
C6 -56.5 4.7 116.8 0.142 -1.094 0.245
O7 -54.4 146.9 117.1 0.399 -0.362 0.458
C8 -24.2 -50.2 -23.1 -0.123 0.007 -0.041
O9 -26.4 -191.4 -21.3 -0.013 0.041 0.008
C10 -126.8 -1.1 -121.8 -0.008 0.010 -0.037
C11 -247.2 -69.9 -137.7 0.009 -0.016 0.008
C12 -345.0 -21.3 -223.5 0.013 0.023 0.007
C13 -324.3 97.1 -293.8 -0.012 -0.019 -0.026
C14 -204.5 165.9 -278.9 0.027 0.025 0.008
C15 -106.1 116.7 -193.5 -0.047 -0.020 -0.007
H16 419.1 59.6 63.8 -0.003 -0.007 0.001
H17 471.9 -110.3 54.4 0.016 0.000 -0.011
H18 462.0 -25.7 210.8 -0.002 -0.001 0.014
H19 184.3 107.4 159.9 -0.387 -0.083 0.010
H20 231.5 23.1 304.1 0.011 -0.006 0.008
H21 37.7 -148.6 233.2 -0.092 -5.619 0.365
H22 1.3 -0.1 319.5 0.349 -1.133 -0.856
H23 -156.3 -32.2 142.6 -0.087 0.059 -0.081
H24 -115.8 177.4 49.7 -0.012 -0.104 0.002
H25 74.1 -12.8 -53.7 0.038 0.015 -0.004
H26 57.0 -219.2 18.7 0.024 -0.010 -0.016
H27 -262.2 -162.3 -83.9 -0.002 -0.010 0.000
H28 -437.5 -75.8 -235.7 -0.011 -0.003 -0.002
H29 -400.6 134.7 -360.5 0.008 0.005 0.009
H30 -187.1 257.3 -334.0 0.000 -0.015 0.003
H31 -12.1 169.4 -183.2 0.022 0.020 -0.001

O=N[C@@H](S)Cc1ccc(C(F)(F)F)cc1

Energy above the relaxed shape: 1089 zJ

atom x y z Fx Fy Fz
O1 -73.8 168.1 306.8 5.084 3.206 -6.933
N2 10.9 211.6 215.6 -6.142 -1.499 4.603
C3 -51.1 264.3 81.7 -0.793 -2.450 -0.579
S4 -24.7 449.3 69.2 -4.436 -2.894 5.224
C5 39.2 201.9 -20.7 5.668 1.648 -4.029
C6 42.3 45.6 -51.0 7.244 11.939 11.884
C7 -61.3 24.1 -115.7 -9.441 -15.750 -9.174
C8 -77.9 -145.8 -129.5 -7.079 8.587 -5.378
C9 -0.8 -216.4 -57.4 10.894 -8.764 3.777
C10 2.9 -386.3 -61.2 -9.368 8.050 1.667
F11 33.6 -431.8 61.6 1.773 -0.943 -3.172
F12 -139.0 -416.9 -71.6 3.782 -0.175 -0.030
F13 54.8 -428.9 -172.0 1.995 -2.042 1.221
C14 127.6 -163.4 9.0 -4.065 1.061 5.303
C15 125.7 -26.1 44.1 -1.691 -7.258 -6.984
H16 -156.2 224.7 54.3 1.908 1.700 2.033
H17 -122.1 449.6 188.0 3.095 1.197 -3.720
H18 144.3 245.9 -3.1 -1.934 -1.481 -0.023
H19 18.4 239.5 -124.2 -0.466 0.609 1.610
H20 -132.7 57.7 -192.4 1.388 1.915 1.661
H21 -161.1 -182.1 -201.8 2.418 0.663 2.745
H22 180.9 -228.7 85.6 -0.860 0.697 -2.585
H23 194.8 7.4 115.1 1.023 1.986 0.878

N[C@@H](CCO)COc1ccccc1

Energy above the relaxed shape: 243 zJ

atom x y z Fx Fy Fz
N1 -56.4 231.8 -53.0 -0.672 0.602 3.790
C2 -20.4 158.4 73.6 -5.360 -1.850 -3.012
C3 -123.9 194.9 182.4 0.150 0.424 -0.131
C4 -119.3 348.1 223.8 6.581 -4.438 -5.946
O5 -161.7 433.2 123.4 -0.286 -0.015 -1.721
C6 -21.0 3.0 47.7 -1.728 5.452 -4.493
O7 76.9 -20.8 -57.9 -2.955 -0.050 3.522
C8 87.9 -153.1 -85.4 4.818 3.474 -5.554
C9 181.8 -172.8 -193.5 -1.178 3.339 2.042
C10 202.7 -297.5 -238.3 3.792 0.648 -4.890
C11 132.0 -402.3 -189.4 -1.624 -6.098 1.303
C12 41.5 -387.0 -84.8 4.801 7.786 -3.899
C13 21.3 -255.1 -34.7 -3.345 -4.689 2.823
H14 12.1 211.1 -119.4 1.466 -0.558 -2.209
H15 -147.4 203.0 -85.4 0.000 -0.378 -0.237
H16 76.0 186.4 98.8 3.057 1.064 1.068
H17 -99.5 130.0 269.3 -0.681 0.831 -0.373
H18 -226.3 170.9 144.6 1.066 0.052 0.547
H19 -172.3 360.0 305.8 -4.068 1.361 6.116
H20 -9.9 362.4 244.5 -1.148 0.445 0.359
H21 -123.6 396.0 40.6 -0.340 0.648 0.791
H22 -0.3 -41.4 136.0 2.067 -3.011 4.325
H23 -125.5 -28.8 21.2 1.517 0.389 -0.487
H24 229.5 -82.0 -237.1 -0.571 -1.557 0.799
H25 276.6 -309.0 -324.5 -1.807 -0.205 2.093
H26 149.2 -507.1 -229.0 -0.280 2.330 0.737
H27 -3.3 -463.4 -43.7 -3.814 -6.058 3.096
H28 -52.0 -243.2 45.6 0.543 0.066 -0.464

CCCCCOOC

Energy above the relaxed shape: 154 zJ

atom x y z Fx Fy Fz
C1 -209.5 -71.5 219.4 -0.030 -0.034 -0.038
C2 -128.9 37.6 150.5 -0.021 0.056 0.080
C3 -92.4 2.1 7.2 -0.340 0.533 -0.030
C4 -11.5 111.0 -61.5 -3.003 4.376 -0.187
C5 29.7 75.2 -203.0 -0.317 0.496 -0.212
O6 114.6 -38.4 -209.8 -0.046 -0.005 0.184
O7 243.1 5.9 -157.3 0.027 0.039 -0.012
C8 280.8 -92.9 -64.0 0.000 -0.043 0.041
H9 -236.2 -43.6 321.2 0.016 0.002 -0.003
H10 -301.9 -91.7 165.0 0.014 0.019 0.011
H11 -153.0 -164.6 223.8 0.012 -0.029 0.012
H12 -185.4 131.2 151.1 0.036 -0.050 -0.038
H13 -37.3 56.9 207.1 -0.011 -0.003 -0.009
H14 -183.9 -16.7 -49.9 0.032 -0.019 0.007
H15 -35.9 -91.5 6.0 0.114 0.056 -0.052
H16 -87.6 230.9 -67.0 3.763 -5.807 0.245
H17 78.3 133.8 -3.6 -0.262 0.424 0.002
H18 78.8 159.0 -252.7 -0.008 -0.021 0.016
H19 -56.7 45.0 -262.4 0.002 0.000 0.004
H20 212.3 -95.2 20.9 0.028 -0.004 -0.025
H21 380.3 -63.8 -31.0 -0.002 0.011 0.003
H22 284.9 -191.1 -111.1 -0.003 0.001 0.005

C[S@@](=O)[C@H]1CC[C@H]1c1ccccc1

Energy above the relaxed shape: 42 zJ

atom x y z Fx Fy Fz
C1 224.3 62.6 91.4 0.361 -1.435 -0.091
S2 103.9 192.8 119.2 0.727 -0.368 -0.470
O3 73.8 246.8 -15.5 -0.324 0.487 -0.150
C4 -33.6 93.5 173.7 0.005 -1.733 0.028
C5 -158.8 178.7 180.3 -1.172 2.215 0.312
C6 -208.3 118.8 44.5 0.300 -0.477 2.701
C7 -111.7 1.9 72.7 0.852 -0.131 -2.144
C8 -46.3 -72.6 -42.7 0.612 -0.717 -0.110
C9 -14.5 -11.5 -164.5 -0.260 1.497 0.304
C10 53.2 -82.8 -265.8 -0.883 2.930 -0.217
C11 90.9 -211.9 -246.5 -0.494 -1.591 1.247
C12 56.2 -276.0 -125.0 1.097 -0.403 -1.476
C13 -10.1 -210.3 -25.9 -1.120 2.973 1.168
H14 192.8 -9.2 13.1 0.004 1.079 0.578
H15 241.6 5.3 183.5 -0.028 0.519 -0.158
H16 316.7 112.1 60.9 -0.230 -0.054 0.112
H17 -0.6 42.2 265.1 -0.007 0.432 -0.169
H18 -221.0 151.8 265.7 -0.074 -0.213 -0.220
H19 -143.1 288.7 186.1 -0.134 -1.040 -0.304
H20 -313.0 94.1 36.2 -0.381 -0.081 -0.066
H21 -176.5 180.8 -34.9 0.554 0.809 -1.377
H22 -163.5 -71.7 131.8 -0.299 -0.424 0.656
H23 -34.4 98.4 -177.3 0.290 -2.247 0.120
H24 74.6 -27.9 -358.6 0.044 -0.731 0.669
H25 142.9 -264.8 -324.0 0.278 -0.415 -0.180
H26 85.4 -377.6 -108.2 0.209 -0.646 -0.116
H27 -31.8 -255.2 71.3 0.073 -0.237 -0.647